# Calculated reaction energies (gas phase, 298.15 K, from a machine-learned potential, ±3 kJ/mol)

reaction,heat of reaction (kJ/mol),Gibbs energy of reaction (kJ/mol),log10 K
CC(C)c1ncc(C2CC2)cn1 + methane (C) = propane (CCC) + Cc1ncc(C2CC2)cn1,14.6,5.1,-0.9
CC(C)c1ncc(C2CC2)cn1 + nitric acid (O[N+](=O)[O-]) = CC(C)c1ncc(C2CC2)c([N+](=O)[O-])n1 + water (O),-114.8,-109.0,19.1
CC(C)c1ncc(C2CC2)cn1 + chlorine (ClCl) = CC(C)c1ncc(C2CC2Cl)cn1 + hydrogen chloride (Cl),-115.8,-113.3,19.9
CC(C)c1ncc(C2CC2)cn1 + chlorine (ClCl) = CC(C)c1ncc(C2(Cl)CC2)cn1 + hydrogen chloride (Cl),-118.8,-115.3,20.2
CC(C)c1ncc(CN)cn1 + chlorine (ClCl) = CC(C)c1ncc(C(N)Cl)cn1 + hydrogen chloride (Cl),-140.6,-136.2,23.9
CC(C)c1ncc(CN)cn1 + nitric acid (O[N+](=O)[O-]) = CC(C)c1ncc(CN)c([N+](=O)[O-])n1 + water (O),-115.4,-108.0,18.9
CC(C)c1ncc(CN)cn1 + chlorine (ClCl) = CC(C)c1ncc(CN)c(Cl)n1 + hydrogen chloride (Cl),-135.3,-131.3,23.0
CC(C)c1ncc(CN)cn1 + methane (C) = methylamine (CN) + Cc1cnc(C(C)C)nc1,15.6,5.4,-0.9
CC(C)c1ncc(CO)cn1 + nitric acid (O[N+](=O)[O-]) = CC(C)c1ncc(CO)c([N+](=O)[O-])n1 + water (O),-119.2,-110.2,19.3
CC(C)c1ncc(CO)cn1 = CC(C)c1ncc(C=O)cn1 + hydrogen ([H][H]),63.7,28.6,-5.0
CC(C)c1ncc(CO)cn1 + methane (C) = ethane (CC) + CCc1ncc(CO)cn1,17.2,12.0,-2.1
CC(C)c1ncc(CO)cn1 + chlorine (ClCl) = CC(C)c1ncc(C(O)Cl)cn1 + hydrogen chloride (Cl),-135.4,-131.5,23.0
CC(C)c1ncc(Cl)cn1 + nitric acid (O[N+](=O)[O-]) = CC(C)c1ncc(Cl)c([N+](=O)[O-])n1 + water (O),-94.7,-89.9,15.8
CC(C)c1ncc(Cl)cn1 + chlorine (ClCl) = CC(C)c1ncc(Cl)c(Cl)n1 + hydrogen chloride (Cl),-123.4,-120.6,21.1
CC(C)c1ncc(Cl)cn1 + methane (C) = ethane (CC) + CCc1ncc(Cl)cn1,17.6,12.6,-2.2
CC(C)c1ncc(Cl)cn1 + chlorine (ClCl) = CC(C)(Cl)c1ncc(Cl)cn1 + hydrogen chloride (Cl),-124.9,-120.5,21.1
CC(C)c1ncc(F)cn1 + chlorine (ClCl) = CC(C)c1ncc(F)c(Cl)n1 + hydrogen chloride (Cl),-122.2,-119.7,21.0
CC(C)c1ncc(F)cn1 + nitric acid (O[N+](=O)[O-]) = CC(C)c1ncc(F)c([N+](=O)[O-])n1 + water (O),-91.4,-86.4,15.1
CC(C)c1ncc(F)cn1 + chlorine (ClCl) = CC(C)(Cl)c1ncc(F)cn1 + hydrogen chloride (Cl),-125.3,-121.0,21.2
CC(C)c1ncc(F)cn1 + methane (C) = propane (CCC) + Cc1ncc(F)cn1,17.3,7.3,-1.3
CC(C)c1ncc(N(C)C)cn1 + methane (C) = propane (CCC) + Cc1ncc(N(C)C)cn1,17.4,7.2,-1.3
CC(C)c1ncc(N(C)C)cn1 + chlorine (ClCl) = CN(C)c1cnc(C(C)(C)Cl)nc1 + hydrogen chloride (Cl),-129.7,-125.0,21.9
CC(C)c1ncc(N(C)C)cn1 + methane (C) = ethane (CC) + CCc1ncc(N(C)C)cn1,17.6,12.5,-2.2
CC(C)c1ncc(N(C)C)cn1 + chlorine (ClCl) = CC(C)c1ncc(N(C)C)c(Cl)n1 + hydrogen chloride (Cl),-125.5,-120.4,21.1